## Isomers, calculated (gas phase, 298.15 K)

### C7H9F3O2S2 (±0.01 eV)

| isomer | relative enthalpy (eV) |
| --- | --- |
| C=C[C@H](S/C=C\C(F)(F)F)S(C)(=O)=O | 0.018 |
| C=C[C@H](S/C=C/C(F)(F)F)S(C)(=O)=O | 0.000 |

### C8H11FO2 (±0.009 eV)

| isomer | relative enthalpy (eV) |
| --- | --- |
| O=C1OC[C@H](F)[C@@H]1C1CCC1 | 0.002 |
| O=C1OC[C@H](F)[C@H]1C1CCC1 | 0.000 |

### C10H12FNO2 (±0.03 eV)

| isomer | relative enthalpy (eV) |
| --- | --- |
| N=C(COc1ccccc1)OCCF | 1.508 |
| N=C(CCF)OCOc1ccccc1 | 1.330 |
| N=C(CCO)OCc1ccc(F)cc1 | 1.138 |
| O=C(NCF)OCCc1ccccc1 | 0.039 |
| O=C(NCCc1ccccc1)OCF | 0.000 |

### C6H9BrO4 (±0.02 eV)

| isomer | relative enthalpy (eV) |
| --- | --- |
| COCCC(=O)OC(=O)CBr | 1.683 |
| CC(=O)CCOC(=O)OCBr | 1.232 |
| COC(=O)C[C@H](Br)C(=O)OC | 1.030 |
| COC(=O)[C@H](Br)COC(C)=O | 0.983 |
| CC(=O)OC[C@H](Br)OC(C)=O | 0.759 |
| COC(=O)CC[C@H](Br)C(=O)O | 0.581 |
| COC(=O)[C@H](Br)CCC(=O)O | 0.559 |
| C[C@H](CC(=O)O)OC(=O)CBr | 0.481 |
| C[C@H](CBr)OC(=O)CC(=O)O | 0.429 |
| CC(=O)OC[C@H](Br)CC(=O)O | 0.365 |
| O=C(O)CC[C@H](Br)CC(=O)O | 0.000 |

### C5H4BrNO (±0.016 eV)

| isomer | relative enthalpy (eV) |
| --- | --- |
| C=Cc1cc(Br)no1 | 2.197 |
| C=Cc1coc(Br)n1 | 1.265 |
| C=Cc1nc(Br)co1 | 1.165 |
| Oc1ccc(Br)nc1 | 0.328 |
| Oc1ccnc(Br)c1 | 0.178 |
| Oc1ncccc1Br | 0.000 |

### C12H17N (±0.01 eV)

| isomer | relative enthalpy (eV) |
| --- | --- |
| C/C=C\N(C)Cc1ccc(C)cc1 | 0.146 |
| C/C=C/N(C)Cc1ccc(C)cc1 | 0.000 |

### C9H17NO2 (±0.01 eV)

| isomer | relative enthalpy (eV) |
| --- | --- |
| C/N=C(\CC(C)(C)C)OC(C)=O | 0.080 |
| C/N=C(/CC(C)(C)C)OC(C)=O | 0.000 |

### C4H6F3NOS (±0.009 eV)

| isomer | relative enthalpy (eV) |
| --- | --- |
| N[C@H](OC(F)(F)F)[C@@H]1CS1 | 0.065 |
| N[C@H](OC(F)(F)F)[C@H]1CS1 | 0.000 |